# Conformers, computed (isolated molecules, atoms numbered as in the SMILES, hydrogens last, ±0.1 kcal/mol)

## OC(Cc1ccccc1)Cc1ccccc1

conformer: shape | ΔE (kcal/mol)
1: H17-O1-C2-C3 -177°; O1-C2-C3-C4 -173°; C2-C3-C4-C5 -105°; O1-C2-C10-C11 63°; C2-C10-C11-C12 -94° | 0.00
2: H17-O1-C2-C3 50°; O1-C2-C3-C4 -60°; C2-C3-C4-C5 -80°; O1-C2-C10-C11 -66°; C2-C10-C11-C12 -101° | 0.59
3: H17-O1-C2-C3 59°; O1-C2-C3-C4 -59°; C2-C3-C4-C5 -83°; O1-C2-C10-C11 67°; C2-C10-C11-C12 -83° | 0.75
4: H17-O1-C2-C3 -65°; O1-C2-C3-C4 63°; C2-C3-C4-C5 -78°; O1-C2-C10-C11 174°; C2-C10-C11-C12 126° | 0.89

## OCC[C@H](O)CCl

1: H8-O1-C2-C3 -50°; O1-C2-C3-C4 74°; C2-C3-C4-O5 -59°; C3-C4-O5-H14 -178°; C3-C4-C6-Cl7 -180°; hydrogen bond O1-H···O5 2.01 Å | 0.00
2: H8-O1-C2-C3 180°; O1-C2-C3-C4 -56°; C2-C3-C4-O5 73°; C3-C4-O5-H14 -44°; C3-C4-C6-Cl7 -59°; hydrogen bond O5-H···O1 1.98 Å | 0.93
3: H8-O1-C2-C3 -49°; O1-C2-C3-C4 70°; C2-C3-C4-O5 -60°; C3-C4-O5-H14 -74°; C3-C4-C6-Cl7 66°; hydrogen bond O1-H···O5 2.04 Å | 0.97
4: H8-O1-C2-C3 50°; O1-C2-C3-C4 -74°; C2-C3-C4-O5 52°; C3-C4-O5-H14 -176°; C3-C4-C6-Cl7 -180°; hydrogen bond O1-H···O5 2.00 Å | 1.10
5: H8-O1-C2-C3 174°; O1-C2-C3-C4 -66°; C2-C3-C4-O5 -66°; C3-C4-O5-H14 -179°; C3-C4-C6-Cl7 179° | 1.24

## OCC[C@H](O)Cc1ccccc1

1: H13-O1-C2-C3 -175°; O1-C2-C3-C4 62°; C2-C3-C4-O5 -72°; C3-C4-O5-H19 43°; C3-C4-C6-C7 -68°; hydrogen bond O5-H···O1 1.96 Å | 0.00
2: H13-O1-C2-C3 76°; O1-C2-C3-C4 -50°; C2-C3-C4-O5 -46°; C3-C4-O5-H19 -173°; C3-C4-C6-C7 -180° | 0.37
3: H13-O1-C2-C3 68°; O1-C2-C3-C4 63°; C2-C3-C4-O5 -65°; C3-C4-O5-H19 43°; C3-C4-C6-C7 52°; hydrogen bond O5-H···O1 1.97 Å | 0.59
4: H13-O1-C2-C3 178°; O1-C2-C3-C4 -56°; C2-C3-C4-O5 72°; C3-C4-O5-H19 -46°; C3-C4-C6-C7 -60°; hydrogen bond O5-H···O1 1.98 Å | 1.11
5: H13-O1-C2-C3 169°; O1-C2-C3-C4 -68°; C2-C3-C4-O5 -62°; C3-C4-O5-H19 -68°; C3-C4-C6-C7 63° | 1.58

## OOC[C@H](O)CCc1ccccc1

1: H14-O1-O2-C3 -119°; O1-O2-C3-C4 -68°; O2-C3-C4-O5 -54°; C3-C4-O5-H18 50°; C3-C4-C6-C7 179° | 0.00
2: H14-O1-O2-C3 114°; O1-O2-C3-C4 169°; O2-C3-C4-O5 -63°; C3-C4-O5-H18 49°; C3-C4-C6-C7 179° | 0.87
3: H14-O1-O2-C3 -108°; O1-O2-C3-C4 -63°; O2-C3-C4-O5 81°; C3-C4-O5-H18 -52°; C3-C4-C6-C7 -175°; hydrogen bond O5-H···O1 2.09 Å | 0.95
4: H14-O1-O2-C3 -108°; O1-O2-C3-C4 178°; O2-C3-C4-O5 -62°; C3-C4-O5-H18 55°; C3-C4-C6-C7 -180° | 1.18
5: H14-O1-O2-C3 113°; O1-O2-C3-C4 167°; O2-C3-C4-O5 -63°; C3-C4-O5-H18 49°; C3-C4-C6-C7 179° | 1.63